**Calculated bond strengths of N#CCCF (isolated molecules, 298.15 K, ±0.017 eV)**

| bond | radicals formed | bond dissociation enthalpy (eV) |
| --- | --- | --- |
| C-C | [C]#N + [CH2]CF | 5.205 |
| C-F | [CH2]CC#N + [F] | 4.874 |
| C-H | N#CC[CH]F + [H] | 4.373 |
| C-H | N#C[CH]CF + [H] | 4.105 |
| C-C | [CH2]C#N + [CH2]F | 3.640 |